Computed deprotonation enthalpies (gas phase, 298.15 K, from a machine-learned potential, ±2 kJ/mol):

CN(CC=O)C(=O)CN:

| ion formed | atom | deprotonation enthalpy (kJ/mol) |
| --- | --- | --- |
| CN([CH-]C=O)C(=O)CN | C | 1443.3 |
| CN(CC=O)C(=O)[CH-]N | C | 1538.5 |

CN(CC=O)C(=O)CO:

| ion formed | atom | deprotonation enthalpy (kJ/mol) |
| --- | --- | --- |
| CN([CH-]C=O)C(=O)CO | C | 1433.9 |
| CN(CC=O)C(=O)C[O-] | O | 1519.7 |
| CN(CC=O)C(=O)[CH-]O | C | 1533.7 |

CN(CC=O)C(=O)CS:

| ion formed | atom | deprotonation enthalpy (kJ/mol) |
| --- | --- | --- |
| CN(CC=O)C(=O)C[S-] | S | 1422.7 |
| CN([CH-]C=O)C(=O)CS | C | 1432.4 |
| CN(CC=O)C(=O)[CH-]S | C | 1497.7 |

CN(CC=O)C(=O)CS(C)(=O)=O:

| ion formed | atom | deprotonation enthalpy (kJ/mol) |
| --- | --- | --- |
| CN([CH-]C=O)C(=O)CS(C)(=O)=O | C | 1413.6 |
| CN(CC=O)C(=O)[CH-]S(C)(=O)=O | C | 1433.1 |
| [CH2-]S(=O)(=O)CC(=O)N(C)CC=O | C | 1496.7 |